Bond dissociation enthalpy by substituent (computed, isolated molecules, 298.15 K, machine-learned potential, ±0.02 eV)

substituent: molecule, product, bond dissociation enthalpy (eV)
ethyl: CCNC(=O)NCC(C)=O, CC[NH] + CC(=O)CN[C]=O, 4.086
propynyl: CC#CNC(=O)NCC(C)=O, CC#C[NH] + CC(=O)CN[C]=O, 3.414
cyanomethyl: CC(=O)CNC(=O)NCC#N, CC(=O)CN[C]=O + N#CC[NH], 4.134
4-methoxyphenyl: COc1ccc(NC(=O)NCC(C)=O)cc1, COc1ccc([NH])cc1 + CC(=O)CN[C]=O, 3.445
chloromethyl: CC(=O)CNC(=O)NCCl, CC(=O)CN[C]=O + [NH]CCl, 4.129
propargyl: C#CCNC(=O)NCC(C)=O, C#CC[NH] + CC(=O)CN[C]=O, 4.102
hydroxy: CC(=O)CNC(=O)NO, CC(=O)CN[C]=O + [NH]O, 3.355
H: CC(=O)CNC(N)=O, CC(=O)CN[C]=O + [NH2], 4.227